# Computed geometry (isolated molecules, Å, at the energy minimum)

18
C5H11ClS
H 1.7906 2.5297 -0.8050
H 1.4980 -1.1089 0.3516
C -1.9086 -0.7748 1.7612
C 1.6356 1.4591 -0.7161
C 0.4089 -1.1432 0.3108
H -2.3549 -0.1651 0.9789
H 0.1269 -2.1953 0.2563
Cl 2.6969 0.6970 -1.9439
H -1.1813 -0.5505 -1.0143
C 0.1807 1.0956 -0.9237
H -2.1095 -1.8273 1.5693
H -0.3764 1.5794 -0.1179
S -0.1376 -0.4869 1.9036
H -0.1654 1.5224 -1.8656
H -2.3520 -0.4994 2.7148
H 2.0010 1.1299 0.2521
H 0.3522 -0.8608 -1.7950
C -0.1049 -0.4007 -0.9172

Structure: CSCCCCCl

25
C7H15NOS
C -3.3187 1.5683 1.3800
N 1.7231 -1.1497 -0.0078
C 0.8273 -2.0534 -0.4797
H 1.2529 -4.0342 -1.1083
H 2.6527 -1.1671 -0.3850
C -1.1812 1.1228 -0.2516
H -3.9240 1.7534 0.4947
H -1.2754 0.0787 0.0459
H 0.4597 0.7540 -1.5544
C 1.3094 1.2682 0.3546
H 2.4052 -2.8532 -1.7583
H 0.4285 -0.4115 1.3974
H 1.1293 1.9768 1.1650
C 1.3841 -0.1266 0.9633
H -3.3084 0.5036 1.6033
H -3.7466 2.1064 2.2222
C 1.3622 -3.0264 -1.5020
S -1.6431 2.1798 1.1430
H 0.2793 2.4411 -1.1117
H -1.8812 1.3081 -1.0673
H 0.7533 -2.9535 -2.3999
O -0.3347 -2.0931 -0.1080
C 0.2371 1.4233 -0.7198
H 2.1282 -0.1403 1.7600
H 2.2811 1.5244 -0.0757

Structure: CSCCCCNC(C)=O

19
C5H12S2
H 1.0034 -1.0572 2.1713
H -0.0762 -0.5761 -1.3786
H -2.4825 -0.1515 -2.1057
C 0.7899 -1.2037 1.1118
H -1.2351 -1.7719 -0.8268
C -0.9266 -0.7288 -0.7114
H -2.8902 0.1371 -0.4220
C -2.0766 0.1669 -1.1484
S -1.6357 1.9267 -1.2654
H 3.2681 1.4101 0.1939
H 2.3715 1.1425 1.6970
H -0.7513 1.7879 -2.2597
H -0.3743 0.5893 0.8871
C 2.3420 1.0260 0.6148
H -1.2881 -0.8100 1.4043
H 0.6968 -2.2776 0.9423
H 1.5070 1.5891 0.2032
S 2.2532 -0.7160 0.1670
C -0.4952 -0.4827 0.7256

Structure: CSCCCCS

27
C11H15Cl
H 1.1394 -0.5304 -2.4370
C 0.8332 -0.1700 -1.4520
C -0.2048 0.9413 -1.6274
H 1.2599 2.6184 -0.0821
H 2.2641 -2.0722 -0.0349
C -2.1844 1.8803 1.4880
H 0.0379 -0.9881 0.3703
C 1.3546 -2.4538 -0.5020
C -0.6012 1.5760 -0.3215
C -0.0418 2.9639 1.5849
Cl 2.0145 -4.9334 0.4343
H 1.6331 -2.8173 -1.4927
C 0.8205 -3.6067 0.3180
C -1.8425 1.3233 0.2592
C 0.2931 2.4063 0.3572
H 0.6635 3.6045 2.0954
C 0.3218 -1.3407 -0.6246
H 0.2007 1.7046 -2.2943
H -0.5886 -1.7365 -1.0861
H -1.0920 0.5312 -2.1146
H 0.5956 -3.3025 1.3368
H -0.0730 -4.0341 -0.1293
H 1.7269 0.2443 -0.9779
H -1.5453 3.1320 3.1114
H -3.1528 1.6737 1.9220
H -2.5490 0.6857 -0.2571
C -1.2833 2.7002 2.1561

Structure: ClCCCCCc1ccccc1